# Vibrations of COc1cnc(C(N)=O)c2cnc([Si](C)(C)C)nc12, C12H16N4O2Si, computed (isolated molecules, harmonic)

Harmonic vibrations (cm^-1): 16, 26, 40, 70, 79, 98, 126, 137, 154, 158, 163, 168, 180, 197, 201, 213, 246, 272, 284, 304, 319, 335, 362, 379, 410, 430, 520, 524, 576, 603, 610, 634, 648, 661, 682, 699, 710, 718, 724, 738, 775, 776, 796, 848, 858, 869, 872, 893, 898, 1005, 1006, 1034, 1098, 1140, 1180, 1181, 1211, 1243, 1275, 1285, 1288, 1295, 1310, 1345, 1361, 1386, 1421, 1454, 1457, 1460, 1461, 1466, 1468, 1475, 1478, 1508, 1509, 1514, 1585, 1594, 1602, 1634, 1754, 3027, 3029, 3029, 3032, 3099, 3111, 3112, 3116, 3120, 3121, 3123, 3169, 3213, 3232, 3600, 3749
Zero-point energy: 714 kJ/mol
Entropy at 298.15 K (vibrations below 60 cm^-1 counted as 60): 615.9 J/(mol K)
Rotational constants (GHz): 0.503, 0.225, 0.164